Conformers, computed (isolated molecules, atoms numbered as in the SMILES, hydrogens last, machine-learned potential, ±0.4 kJ/mol):

CC#CCC(=N)[Si](C)(C)C:

conformer	shape	energy above the lowest (kJ/mol)
1	C3-C4-C5-N6 -2°; C4-C5-Si7-C8 33°	0.0
2	C3-C4-C5-N6 -132°; C4-C5-Si7-C8 -85°	1.9
3	C3-C4-C5-N6 -131°; C4-C5-Si7-C8 155°	2.1

CC(=O)N(C#C[C@]1(N(C)C(C)C)O[C@@]1(C)O)C(=O)C1CC1:

conformer	shape	energy above the lowest (kJ/mol)
1	C1-C2-N4-C5 -8°; C6-C7-N8-C9 -73°; C7-N8-C10-C11 170°; O13-C14-O16-H38 53°; C2-N4-C17-O18 169°; hydrogen bond O16-H···N8 2.13 Å	0.0
2	C1-C2-N4-C5 10°; C6-C7-N8-C9 69°; C7-N8-C10-C11 -172°; O13-C14-O16-H38 49°; C2-N4-C17-O18 -166°; hydrogen bond O16-H···N8 2.17 Å	1.3
3	C1-C2-N4-C5 10°; C6-C7-N8-C9 56°; C7-N8-C10-C11 -151°; O13-C14-O16-H38 54°; C2-N4-C17-O18 -161°; hydrogen bond O16-H···N8 2.08 Å	5.8
4	C1-C2-N4-C5 -10°; C6-C7-N8-C9 53°; C7-N8-C10-C11 52°; O13-C14-O16-H38 55°; C2-N4-C17-O18 164°; hydrogen bond O16-H···N8 2.08 Å	10.3

CC(=O)N[N@]1C[C@H]1[SiH3]:

conformer	shape	energy above the lowest (kJ/mol)
1	C1-C2-N4-N5 163°; C2-N4-N5-C6 138°	0.0
2	C1-C2-N4-N5 178°; C2-N4-N5-C6 35°	2.0
3	C1-C2-N4-N5 -162°; C2-N4-N5-C6 -75°	2.2
4	C1-C2-N4-N5 -25°; C2-N4-N5-C6 164°	3.0
5	C1-C2-N4-N5 25°; C2-N4-N5-C6 -100°	4.1

CC(=O)N[N@]1C[C@@H]1[SiH3]:

conformer	shape	energy above the lowest (kJ/mol)
1	C1-C2-N4-N5 -164°; C2-N4-N5-C6 -70°	0.0
2	C1-C2-N4-N5 -23°; C2-N4-N5-C6 179°	0.0
3	C1-C2-N4-N5 163°; C2-N4-N5-C6 136°	0.6
4	C1-C2-N4-N5 26°; C2-N4-N5-C6 -92°	5.1